# Electron affinities of radicals (computed, isolated molecules, 298.15 K, from a machine-learned potential, ±1.6 kJ/mol)

radical	anion	electron affinity (kJ/mol)
[CH2]C(=O)OBC	[CH2-]C(=O)OBC	207
CB[O]	CB[O-]	235